Conformers (computed, isolated molecules, atoms numbered as in the SMILES, hydrogens last, machine-learned potential, ±0.4 kJ/mol):

OCn1ncnc1F:

conformer: shape, ΔE (kJ/mol)
1: H9-O1-C2-N3 -65°; O1-C2-N3-N4 74°, 0.00
2: H9-O1-C2-N3 -76°; O1-C2-N3-N4 -88°, 6.76
3: H9-O1-C2-N3 -178°; O1-C2-N3-N4 89°, 13.98

OCn1nnc([C@@H](O)[C@@H]2Cc3conc3[C@H]2/C=N\O)n1:

1: H21-O1-C2-N3 61°; O1-C2-N3-N4 84°; N5-C6-C7-O8 96°; C6-C7-O8-H25 -57°; C6-C7-C9-C10 -179°; hydrogen bond O1-H···N18 2.05 Å, 0.00
2: H21-O1-C2-N3 -51°; O1-C2-N3-N4 121°; N5-C6-C7-O8 152°; C6-C7-O8-H25 94°; C6-C7-C9-C10 67°; hydrogen bond O1-H···N14 2.10 Å; hydrogen bond O8-H···O19 2.13 Å, 4.44
3: H21-O1-C2-N3 -73°; O1-C2-N3-N4 85°; N5-C6-C7-O8 28°; C6-C7-O8-H25 -38°; C6-C7-C9-C10 -62°; hydrogen bond O8-H···N5 2.28 Å, 13.85
4: H21-O1-C2-N3 -72°; O1-C2-N3-N4 87°; N5-C6-C7-O8 -162°; C6-C7-O8-H25 -36°; C6-C7-C9-C10 -61°, 15.19
5: H21-O1-C2-N3 72°; O1-C2-N3-N4 -90°; N5-C6-C7-O8 94°; C6-C7-O8-H25 -57°; C6-C7-C9-C10 -173°, 17.63

OCn1nnc([C@@H](O)[C@H]2Cc3conc3[C@@H]2/C=N/O)n1:

1: H21-O1-C2-N3 47°; O1-C2-N3-N4 85°; N5-C6-C7-O8 170°; C6-C7-O8-H25 9°; C6-C7-C9-C10 -179°; hydrogen bond O1-H···N18 2.20 Å; hydrogen bond O8-H···N20 2.15 Å; hydrogen bond O19-H···O1 2.15 Å, 0.00
2: H21-O1-C2-N3 71°; O1-C2-N3-N4 114°; N5-C6-C7-O8 2°; C6-C7-O8-H25 -5°; C6-C7-C9-C10 -180°; hydrogen bond O8-H···N5 2.09 Å, 9.24
3: H21-O1-C2-N3 -72°; O1-C2-N3-N4 90°; N5-C6-C7-O8 2°; C6-C7-O8-H25 -4°; C6-C7-C9-C10 180°; hydrogen bond O8-H···N5 2.10 Å, 10.72
4: H21-O1-C2-N3 -70°; O1-C2-N3-N4 61°; N5-C6-C7-O8 174°; C6-C7-O8-H25 14°; C6-C7-C9-C10 177°; hydrogen bond O8-H···N20 2.16 Å; hydrogen bond O19-H···O1 2.22 Å, 11.23
5: H21-O1-C2-N3 72°; O1-C2-N3-N4 -86°; N5-C6-C7-O8 180°; C6-C7-O8-H25 3°; C6-C7-C9-C10 178°; hydrogen bond O8-H···N20 2.14 Å, 16.03

OCn1nncc1NC[C@@H]1COC[C@@H]2CCC[C@H]12:

1: H19-O1-C2-N3 -67°; O1-C2-N3-N4 115°; C6-C7-N8-C9 -12°; C7-N8-C9-C10 -71°; N8-C9-C10-C11 -67°; C9 on C10 equatorial; C15 on C14 equatorial; C17 on C18 axial, 0.00
2: H19-O1-C2-N3 -67°; O1-C2-N3-N4 92°; C6-C7-N8-C9 -116°; C7-N8-C9-C10 51°; N8-C9-C10-C11 -176°; C9 on C10 equatorial; C15 on C14 equatorial; C17 on C18 axial, 2.28
3: H19-O1-C2-N3 -68°; O1-C2-N3-N4 111°; C6-C7-N8-C9 -6°; C7-N8-C9-C10 179°; N8-C9-C10-C11 -59°, 8.75
4: H19-O1-C2-N3 -69°; O1-C2-N3-N4 113°; C6-C7-N8-C9 -6°; C7-N8-C9-C10 80°; N8-C9-C10-C11 -171°, 9.31
5: H19-O1-C2-N3 -69°; O1-C2-N3-N4 90°; C6-C7-N8-C9 -115°; C7-N8-C9-C10 50°; N8-C9-C10-C11 -173°, 17.32

OCn1nncc1NC[C@@H]1COC[C@H]2CCC[C@@H]21:

1: H19-O1-C2-N3 -67°; O1-C2-N3-N4 116°; C6-C7-N8-C9 -14°; C7-N8-C9-C10 103°; N8-C9-C10-C11 -65°; C9 on C10 axial; C15 on C14 equatorial; C17 on C18 equatorial, 0.00
2: H19-O1-C2-N3 67°; O1-C2-N3-N4 -91°; C6-C7-N8-C9 102°; C7-N8-C9-C10 -172°; N8-C9-C10-C11 61°; C9 on C10 axial; C15 on C14 equatorial; C17 on C18 equatorial; hydrogen bond N8-H···O12 2.17 Å, 1.31
3: H19-O1-C2-N3 -68°; O1-C2-N3-N4 111°; C6-C7-N8-C9 -4°; C7-N8-C9-C10 79°; N8-C9-C10-C11 -157°; C9 on C10 axial; C15 on C14 equatorial; C17 on C18 equatorial, 2.08
4: H19-O1-C2-N3 -67°; O1-C2-N3-N4 89°; C6-C7-N8-C9 -131°; C7-N8-C9-C10 110°; N8-C9-C10-C11 55°; C9 on C10 axial; C15 on C14 equatorial; C17 on C18 equatorial; hydrogen bond N8-H···O12 2.14 Å, 4.55
5: H19-O1-C2-N3 156°; O1-C2-N3-N4 117°; C6-C7-N8-C9 -11°; C7-N8-C9-C10 -176°; N8-C9-C10-C11 59°; C9 on C10 axial; C15 on C14 equatorial; C17 on C18 equatorial; hydrogen bond N8-H···O12 2.19 Å, 7.38

OCn1nnnc1Cl:

1: H9-O1-C2-N3 -71°; O1-C2-N3-N4 87°, 0.00
2: H9-O1-C2-N3 78°; O1-C2-N3-N4 100°, 3.99
3: H9-O1-C2-N3 -178°; O1-C2-N3-N4 -96°, 12.49